**Computed isomers (isolated molecules, 298.15 K)**

C4H7BN2O4 (±0.02 eV)

isomer                          relative enthalpy (eV)
N[C@@H]1C(=O)NC(=O)[C@H]1B(O)O  0.000
NC(=O)/C=N/C(=O)CB(O)O          0.829
N#C[C@@](N)(CB(O)O)C(=O)O       0.869
NC(=O)CC(=O)/N=C/B(O)O          1.045
OCCOB(O)c1ncon1                 2.918

C6H11ClOSi (±0.018 eV)

isomer                      relative enthalpy (eV)
C=C[C@@H](CCl)O/C=C/[SiH3]  0.000
C=CO[C@@H](/C=C/[SiH3])CCl  0.071
C=C[C@@H]([SiH3])OC/C=C\Cl  0.447

C13H10N2S (±0.03 eV)

isomer                       relative enthalpy (eV)
c1ccc2cc(Cc3cnsn3)ccc2c1     0.000
c1ccc2cc(Sc3c[nH]cn3)ccc2c1  0.090
c1ccc2cc(Cc3cnns3)ccc2c1     0.809

C8H19NO2S (±0.02 eV)

isomer                         relative enthalpy (eV)
CCCS(=O)(=O)NCC(C)(C)C         0.000
CC(C)CNS(=O)(=O)CC(C)C         0.083
CCCNS(=O)(=O)CC(C)(C)C         0.095
CC(C)(C)C[C@@H](N)CS(C)(=O)=O  0.187
CC(C)(C)[C@@H](CN)CS(C)(=O)=O  0.305
CN(C)CCCCCS(C)(=O)=O           0.855

C13H16N4O5S (±0.014 eV)

isomer                                             relative enthalpy (eV)
O=C(Oc1ccc([N+](=O)[O-])cc1SC/C=N\O)[C@@H]1CCNCN1  0.000
O=C(Oc1ccc([N+](=O)[O-])cc1SC/C=N/O)[C@@H]1CCNCN1  0.020

C8H13ClO (±0.02 eV)

isomer                  relative enthalpy (eV)
C=C(C)C[C@@H](CCl)CC=O  0.000
C=C(C)[C@@H](CC=O)CCCl  0.057
C=CCC[C@@H](CCl)CC=O    0.180
C=CC[C@@H](CC=O)CCCl    0.205
O=CC[C@@H](CCl)C1CCC1   0.271
O=C[C@@H](CCl)CC1CCC1   0.408